# Electron affinities of radicals (computed, isolated molecules, 298.15 K, from a machine-learned potential, ±0.5 kcal/mol)

| radical | anion | electron affinity (kcal/mol) |
| --- | --- | --- |
| N[CH]C(=O)CC(=O)C1CCC1 | N[CH-]C(=O)CC(=O)C1CCC1 | 35.0 |
| [NH]CC(=O)CC(=O)C1CCC1 | [NH-]CC(=O)CC(=O)C1CCC1 | 37.1 |
| N[CH]C(=O)CC(N)=O | N[CH-]C(=O)CC(N)=O | 39.6 |
| NCC(=O)CC(=O)[C]1CCC1 | NCC(=O)CC(=O)[C-]1CCC1 | 46.2 |
| O=C(CC(=O)c1ccc(C(F)(F)F)cc1)[C](F)F | O=C(CC(=O)[C-](F)F)c1ccc(C(F)(F)F)cc1 | 57.4 |
| O=C(CC(=O)[C]1CCC1)B(O)O | O=C(CC(=O)[C-]1CCC1)B(O)O | 60.9 |
| [NH]c1ccc(C(=O)CC(=O)OC(F)(F)F)cc1 | [NH-]c1ccc(C(=O)CC(=O)OC(F)(F)F)cc1 | 64.8 |
| NCC(=O)[CH]C(N)=O | NCC(=O)[CH-]C(N)=O | 67.6 |
| NCC(=O)[CH]C(=O)C1CCC1 | NCC(=O)[CH-]C(=O)C1CCC1 | 69.5 |
| [NH]C(=O)CC(=O)CN | [NH-]C(=O)CC(=O)CN | 77.3 |
| Nc1ccc(C(=O)[CH]C(=O)OC(F)(F)F)cc1 | Nc1ccc(C(=O)[CH-]C(=O)OC(F)(F)F)cc1 | 78.5 |
| [O]B(O)C(=O)CC(=O)C1CCC1 | O=C(CC(=O)C1CCC1)B([O-])O | 80.4 |
| O=C([CH]C(=O)C1CCC1)B(O)O | O=C([CH-]C(=O)C1CCC1)B(O)O | 81.2 |
| O=C([CH]C(=O)C(F)F)c1ccc(C(F)(F)F)cc1 | O=C([CH-]C(=O)C(F)F)c1ccc(C(F)(F)F)cc1 | 84.6 |
| O=C([CH]C(=O)[N+](=O)[O-])c1ccc(F)cc1 | O=C([CH-]C(=O)[N+](=O)[O-])c1ccc(F)cc1 | 89.5 |
| [O]B(O)C(=O)CC(=O)c1ccc(C(F)(F)F)cc1 | O=C(CC(=O)c1ccc(C(F)(F)F)cc1)B([O-])O | 90.0 |
| O=C([CH]C(=O)c1ccc(C(F)(F)F)cc1)B(O)O | O=C([CH-]C(=O)c1ccc(C(F)(F)F)cc1)B(O)O | 91.8 |
| O=C([CH]C(=O)[N+](=O)[O-])[N+](=O)[O-] | O=C([CH-]C(=O)[N+](=O)[O-])[N+](=O)[O-] | 107.1 |